Calculated geometry (gas phase, Å, at the energy minimum)

COC/C=C/c1cccc(C)c1, C11H14O

Rotational constants (GHz): 1.996, 0.392, 0.354

26
COC/C=C/c1cccc(C)c1
O -0.124 3.974 -0.769
H -2.031 0.789 -0.479
C -0.132 3.532 -2.109
H -1.020 3.726 1.003
C 2.426 -2.628 1.474
H 1.325 -0.202 1.028
C 1.075 -2.314 0.896
C 0.216 -3.346 0.507
C -1.024 -3.060 -0.044
H 0.524 -4.375 0.643
H -1.682 -3.864 -0.342
H 2.350 -3.380 2.258
H -1.143 3.577 -2.527
C -1.423 -1.738 -0.215
C -0.587 -0.689 0.168
C -0.952 3.180 0.062
C -1.047 0.691 -0.028
H 2.888 -1.739 1.897
H -2.391 -1.516 -0.645
C 0.661 -1.000 0.724
H 0.516 4.201 -2.668
H -1.959 3.105 -0.366
H 0.238 2.509 -2.202
H 0.596 1.775 0.735
C -0.392 1.812 0.291
H 3.093 -3.021 0.706

COC/C=C\c1cccc(C)c1, C11H14O

Rotational constants (GHz): 1.382, 0.640, 0.457

26
COC/C=C\c1cccc(C)c1
H -0.126 0.407 4.080
H 0.508 -0.840 2.980
C -0.460 -0.717 -3.133
C 0.674 0.164 3.388
C -1.384 -1.073 -0.926
C -1.288 -1.427 -2.272
H 0.935 0.904 -3.326
H -0.708 0.300 0.577
O 0.659 1.135 2.367
C 1.044 1.836 -0.826
H -3.347 -1.476 -0.151
H 2.194 2.859 0.576
C 0.234 0.706 -1.306
H -0.401 -0.993 -4.176
H -1.873 -2.257 -2.649
C 0.291 0.350 -2.656
H -2.290 -2.881 -0.195
H 2.656 0.901 1.928
H 1.551 -0.104 0.975
H 1.161 2.654 -1.528
C 1.685 0.889 1.418
H 1.629 0.167 3.923
C -2.318 -1.808 -0.007
C -0.621 -0.006 -0.458
H -2.057 -1.636 1.036
C 1.656 1.945 0.361